Heats of reaction, calculated (gas phase, 298.15 K, ±0.7 kcal/mol)

reaction                                                                                           type                                                   ΔH (kcal/mol)  ΔG (kcal/mol)
CSCNCF + ClCl (chlorine) -> CSCNC(F)Cl + Cl (hydrogen chloride)                                    chlorination of a saturated carbon                     -29.8          -29.1
CSCNCF + OO (hydrogen peroxide) -> CS(=O)CNCF + O (water)                                          oxidation of the sulfur atom with hydrogen peroxide    -51.5          -49.7
CSCNCF + ClCl (chlorine) -> CSC(Cl)NCF + Cl (hydrogen chloride)                                    chlorination of a saturated carbon                     -29.2          -28.4
C=CCC(C)CC(=O)OC + Br (hydrogen bromide) -> COC(=O)CC(C)CC(C)Br                                    addition of hydrogen bromide to the C=C bond           -18.8          -7.4
C=CCC(C)CC(=O)OC + [H][H] (hydrogen) -> CCCC(C)CC(=O)OC                                            hydrogenation of the C=C bond                          -29.2          -20.7
C=CCC(C)CC(=O)OC + C (methane) -> C=CCC (1-butene) + CCCC(=O)OC                                    exchange of groups with methane                        4.9            2.6
C=CCC(C)CC(=O)OC + O (water) -> COC(=O)CC(C)CC(C)O                                                 addition of water to the C=C bond                      -14.2          -1.6
CC(C)c1cc(C=O)no1 + NO (hydroxylamine) -> CC(C)c1cc(C=NO)no1 + O (water)                           oxime formation                                        -15.0          -13.5
CC(C)c1cc(C=O)no1 + C#N (hydrogen cyanide) -> CC(C)c1cc(C(O)C#N)no1                                addition of hydrogen cyanide to the carbonyl group     -10.9          0.0
CC(C)c1cc(C=O)no1 + OO (hydrogen peroxide) -> CC(C)c1cc(C(=O)O)no1 + O (water)                     oxidation of the C(=O)-H group with hydrogen peroxide  -85.7          -84.2
CC(C)c1cc(C=O)no1 + O[N+](=O)[O-] (nitric acid) -> CC(C)c1onc(C=O)c1[N+](=O)[O-] + O (water)       nitration of the aromatic ring with nitric acid        -19.3          -18.1
Cc1ccc(C2COO2)cc1 + O[N+](=O)[O-] (nitric acid) -> Cc1ccc(C2COO2)c([N+](=O)[O-])c1 + O (water)     nitration of the aromatic ring with nitric acid        -29.7          -27.7
Cc1ccc(C2COO2)cc1 + O[N+](=O)[O-] (nitric acid) -> Cc1ccc(C2COO2)cc1[N+](=O)[O-] + O (water)       nitration of the aromatic ring with nitric acid        -28.0          -25.8
Cc1ccc(C2COO2)cc1 + ClCl (chlorine) -> ClCc1ccc(C2COO2)cc1 + Cl (hydrogen chloride)                chlorination of a saturated carbon                     -26.9          -25.9
Cc1ccc(C2COO2)cc1 + ClCl (chlorine) -> Cc1ccc(C2COO2)cc1Cl + Cl (hydrogen chloride)                chlorination of the aromatic ring                      -29.9          -28.7
NCNC(=O)NC(F)F + O (water) -> NC(F)F + NCNC(=O)O                                                   hydrolysis of the C(=O)-N bond                         -1.1           -2.9
NCNC(=O)NC(F)F + ClCl (chlorine) -> NCNC(=O)NC(F)(F)Cl + Cl (hydrogen chloride)                    chlorination of a saturated carbon                     -23.7          -22.6
NCNC(=O)NC(F)F + ClCl (chlorine) -> NC(Cl)NC(=O)NC(F)F + Cl (hydrogen chloride)                    chlorination of a saturated carbon                     -32.2          -31.5
NCNC(=O)NC(F)F + O (water) -> NCN + O=C(O)NC(F)F                                                   hydrolysis of the C(=O)-N bond                         5.6            4.0
CC(=O)OC(C)c1ccc(Cl)cc1 + ClCl (chlorine) -> CC(OC(=O)CCl)c1ccc(Cl)cc1 + Cl (hydrogen chloride)    chlorination of a saturated carbon                     -23.1          -22.0
CC(=O)OC(C)c1ccc(Cl)cc1 + ClCl (chlorine) -> CC(=O)OC(C)c1ccc(Cl)c(Cl)c1 + Cl (hydrogen chloride)  chlorination of the aromatic ring                      -27.3          -26.6
CC(=O)OC(C)c1ccc(Cl)cc1 + ClCl (chlorine) -> CC(=O)OC(C)c1ccc(Cl)cc1Cl + Cl (hydrogen chloride)    chlorination of the aromatic ring                      -28.5          -27.8
CC(=O)OC(C)c1ccc(Cl)cc1 + C (methane) -> CCOC(C)=O (ethyl acetate) + Cc1ccc(Cl)cc1                 exchange of groups with methane                        4.8            1.2
CCOC1(S)CCC(Br)NC1 -> CCOC1(S)CC=CNC1 + Br (hydrogen bromide)                                      loss of hydrogen bromide                               19.0           7.7
CCOC1(S)CCC(Br)NC1 + ClCl (chlorine) -> CCOC1(S)CCC(Br)NC1Cl + Cl (hydrogen chloride)              chlorination of a saturated carbon                     -26.9          -26.0
CCOC1(S)CCC(Br)NC1 + C (methane) -> CC (ethane) + COC1(S)CCC(Br)NC1                                exchange of groups with methane                        10.7           9.8
CCOC1(S)CCC(Br)NC1 + Cl (hydrogen chloride) -> CCOC1(S)CCC(Cl)NC1 + Br (hydrogen bromide)          exchange of bromine for chlorine                       5.9            5.9
C=CCCSCC1CCC1 + C (methane) -> C=CCCSC + CC1CCC1 (methylcyclobutane)                               exchange of groups with methane                        4.0            1.2
C=CCCSCC1CCC1 + ClCl (chlorine) -> C=CCCSC(Cl)C1CCC1 + Cl (hydrogen chloride)                      chlorination of a saturated carbon                     -31.4          -30.3
C=CCCSCC1CCC1 + C (methane) -> C=CCC (1-butene) + CSCC1CCC1                                        exchange of groups with methane                        3.5            0.9
C=CCCSCC1CCC1 + Cl (hydrogen chloride) -> CC(Cl)CCSCC1CCC1                                         addition of hydrogen chloride to the C=C bond          -18.6          -7.1